**Calculated reaction thermochemistry (isolated molecules, 298.15 K, machine-learned potential, ±2 kJ/mol)**

| reaction | type | heat of reaction (kJ/mol) |
| --- | --- | --- |
| CPOc1ccccc1 + O[N+](=O)[O-] ⇌ CPOc1ccc([N+](=O)[O-])cc1 + O | nitration of the aromatic ring with nitric acid | -130.9 |
| CPP(C)C + ClCl ⇌ CPP(C)CCl + Cl | chlorination of a saturated carbon | -113.1 |
| CPS + ClCl ⇌ SPCCl + Cl | chlorination of a saturated carbon | -108.6 |